Conformers, calculated (isolated molecules, atoms numbered as in the SMILES, hydrogens last, ±0.1 kcal/mol):

C#CC[C@@H](Nc1ccc(F)cc1)C(=O)O

conformer: shape | relative energy (kcal/mol)
- 1: C2-C3-C4-N5 58°; C3-C4-N5-C6 -155°; C4-N5-C6-C7 -27°; C3-C4-C13-O14 77°; C4-C13-O15-H25 -5° | 0.00
- 2: C2-C3-C4-N5 -62°; C3-C4-N5-C6 -58°; C4-N5-C6-C7 155°; C3-C4-C13-O14 -111°; C4-C13-O15-H25 -177° | 0.54
- 3: C2-C3-C4-N5 -59°; C3-C4-N5-C6 -175°; C4-N5-C6-C7 -160°; C3-C4-C13-O14 -104°; C4-C13-O15-H25 -177° | 0.54
- 4: C2-C3-C4-N5 -53°; C3-C4-N5-C6 -81°; C4-N5-C6-C7 120°; C3-C4-C13-O14 38°; C4-C13-O15-H25 4° | 0.65
- 5: C2-C3-C4-N5 59°; C3-C4-N5-C6 45°; C4-N5-C6-C7 -138°; C3-C4-C13-O14 25°; C4-C13-O15-H25 7° | 1.03

CN(C)CC(=O)B(O)O

- 1: C1-N2-C4-C5 165°; N2-C4-C5-O6 150°; C4-C5-B7-O8 -172°; C5-B7-O8-H18 -1°; C5-B7-O9-H19 4°; hydrogen bond O9-H···N2 1.91 Å | 0.00
- 2: C1-N2-C4-C5 -66°; N2-C4-C5-O6 85°; C4-C5-B7-O8 -5°; C5-B7-O8-H18 -179°; C5-B7-O9-H19 0°; hydrogen bond O9-H···O6 2.25 Å | 5.79
- 3: C1-N2-C4-C5 -63°; N2-C4-C5-O6 86°; C4-C5-B7-O8 175°; C5-B7-O8-H18 0°; C5-B7-O9-H19 2°; hydrogen bond O8-H···O6 2.23 Å | 9.04

C=C(C)[SiH2]OCC(N)=O

- 1: C1-C2-Si4-O5 123°; C2-Si4-O5-C6 -60°; Si4-O5-C6-C7 -177°; O5-C6-C7-N8 0°; C6-C7-N8-H19 0° | 0.00
- 2: C1-C2-Si4-O5 122°; C2-Si4-O5-C6 173°; Si4-O5-C6-C7 174°; O5-C6-C7-N8 -2°; C6-C7-N8-H19 1° | 0.59
- 3: C1-C2-Si4-O5 13°; C2-Si4-O5-C6 72°; Si4-O5-C6-C7 -179°; O5-C6-C7-N8 -2°; C6-C7-N8-H19 -1° | 0.77
- 4: C1-C2-Si4-O5 122°; C2-Si4-O5-C6 82°; Si4-O5-C6-C7 159°; O5-C6-C7-N8 0°; C6-C7-N8-H19 179° | 0.95
- 5: C1-C2-Si4-O5 -9°; C2-Si4-O5-C6 175°; Si4-O5-C6-C7 165°; O5-C6-C7-N8 -3°; C6-C7-N8-H19 0° | 1.25